Conformers, calculated (isolated molecules, atoms numbered as in the SMILES, hydrogens last, ±0.1 kcal/mol):

**C[S@](=O)/C=C/C=C\C=C/c1ccc(Cl)cc1**

{"conformer": "1", "shape": "C1-S2-C4-C5 118°; C4-C5-C6-C7 179°; C6-C7-C8-C9 -174°; C8-C9-C10-C11 -142°", "delta_e_kcal_per_mol": 0.00}
{"conformer": "2", "shape": "C1-S2-C4-C5 119°; C4-C5-C6-C7 169°; C6-C7-C8-C9 -50°; C8-C9-C10-C11 138°", "delta_e_kcal_per_mol": 0.72}
{"conformer": "3", "shape": "C1-S2-C4-C5 -121°; C4-C5-C6-C7 -178°; C6-C7-C8-C9 -173°; C8-C9-C10-C11 -141°", "delta_e_kcal_per_mol": 1.81}

**C[S@](=O)/C=C/C=C/C=C\c1ccc(F)cc1**

{"conformer": "1", "shape": "C1-S2-C4-C5 119°; C4-C5-C6-C7 179°; C6-C7-C8-C9 176°; C8-C9-C10-C11 143°", "delta_e_kcal_per_mol": 0.00}
{"conformer": "2", "shape": "C1-S2-C4-C5 -121°; C4-C5-C6-C7 -179°; C6-C7-C8-C9 175°; C8-C9-C10-C11 142°", "delta_e_kcal_per_mol": 1.46}
{"conformer": "3", "shape": "C1-S2-C4-C5 120°; C4-C5-C6-C7 -16°; C6-C7-C8-C9 176°; C8-C9-C10-C11 -42°", "delta_e_kcal_per_mol": 2.75}
{"conformer": "4", "shape": "C1-S2-C4-C5 118°; C4-C5-C6-C7 -180°; C6-C7-C8-C9 -35°; C8-C9-C10-C11 -44°", "delta_e_kcal_per_mol": 3.76}

**C[S@](=O)\C=C/C=C/C=C\c1ccc(F)cc1**

{"conformer": "1", "shape": "C1-S2-C4-C5 123°; C4-C5-C6-C7 -179°; C6-C7-C8-C9 176°; C8-C9-C10-C11 142°", "delta_e_kcal_per_mol": 0.00}
{"conformer": "2", "shape": "C1-S2-C4-C5 121°; C4-C5-C6-C7 -179°; C6-C7-C8-C9 -176°; C8-C9-C10-C11 -142°", "delta_e_kcal_per_mol": 0.02}
{"conformer": "3", "shape": "C1-S2-C4-C5 -117°; C4-C5-C6-C7 178°; C6-C7-C8-C9 -176°; C8-C9-C10-C11 -142°", "delta_e_kcal_per_mol": 0.17}
{"conformer": "4", "shape": "C1-S2-C4-C5 -105°; C4-C5-C6-C7 174°; C6-C7-C8-C9 38°; C8-C9-C10-C11 -132°", "delta_e_kcal_per_mol": 3.11}

**C[S@](=O)/C=C/C=C/C=C/c1ccc([N+](=O)[O-])cc1**

{"conformer": "1", "shape": "C1-S2-C4-C5 118°; C4-C5-C6-C7 179°; C6-C7-C8-C9 179°; C8-C9-C10-C11 175°; C12-C13-N14-O15 -1°", "delta_e_kcal_per_mol": 0.00}
{"conformer": "2", "shape": "C1-S2-C4-C5 -122°; C4-C5-C6-C7 -180°; C6-C7-C8-C9 180°; C8-C9-C10-C11 -176°; C12-C13-N14-O15 -1°", "delta_e_kcal_per_mol": 1.75}
{"conformer": "3", "shape": "C1-S2-C4-C5 118°; C4-C5-C6-C7 -27°; C6-C7-C8-C9 179°; C8-C9-C10-C11 172°; C12-C13-N14-O15 179°", "delta_e_kcal_per_mol": 3.03}
{"conformer": "4", "shape": "C1-S2-C4-C5 -122°; C4-C5-C6-C7 25°; C6-C7-C8-C9 -179°; C8-C9-C10-C11 -177°; C12-C13-N14-O15 -1°", "delta_e_kcal_per_mol": 4.68}
{"conformer": "5", "shape": "C1-S2-C4-C5 -123°; C4-C5-C6-C7 -26°; C6-C7-C8-C9 178°; C8-C9-C10-C11 170°; C12-C13-N14-O15 -180°", "delta_e_kcal_per_mol": 4.73}

**C[S@](=O)/C=C/C=C/C=C\c1ccc([N+](=O)[O-])cc1**

{"conformer": "1", "shape": "C1-S2-C4-C5 118°; C4-C5-C6-C7 179°; C6-C7-C8-C9 -177°; C8-C9-C10-C11 40°; C12-C13-N14-O15 0°", "delta_e_kcal_per_mol": 0.00}
{"conformer": "2", "shape": "C1-S2-C4-C5 119°; C4-C5-C6-C7 179°; C6-C7-C8-C9 176°; C8-C9-C10-C11 -39°; C12-C13-N14-O15 -180°", "delta_e_kcal_per_mol": 0.01}
{"conformer": "3", "shape": "C1-S2-C4-C5 -120°; C4-C5-C6-C7 -178°; C6-C7-C8-C9 -175°; C8-C9-C10-C11 40°; C12-C13-N14-O15 -2°", "delta_e_kcal_per_mol": 1.70}
{"conformer": "4", "shape": "C1-S2-C4-C5 119°; C4-C5-C6-C7 178°; C6-C7-C8-C9 37°; C8-C9-C10-C11 -138°; C12-C13-N14-O15 0°", "delta_e_kcal_per_mol": 3.44}
{"conformer": "5", "shape": "C1-S2-C4-C5 118°; C4-C5-C6-C7 176°; C6-C7-C8-C9 37°; C8-C9-C10-C11 -139°; C12-C13-N14-O15 0°", "delta_e_kcal_per_mol": 3.44}

**C[S@](=O)/C=C/C=C\C=C\c1ccc([N+](=O)[O-])cc1**

{"conformer": "1", "shape": "C1-S2-C4-C5 118°; C4-C5-C6-C7 178°; C6-C7-C8-C9 -180°; C8-C9-C10-C11 178°; C12-C13-N14-O15 1°", "delta_e_kcal_per_mol": 0.00}
{"conformer": "2", "shape": "C1-S2-C4-C5 -122°; C4-C5-C6-C7 -180°; C6-C7-C8-C9 179°; C8-C9-C10-C11 168°; C12-C13-N14-O15 0°", "delta_e_kcal_per_mol": 2.33}
{"conformer": "3", "shape": "C1-S2-C4-C5 118°; C4-C5-C6-C7 -39°; C6-C7-C8-C9 173°; C8-C9-C10-C11 -8°; C12-C13-N14-O15 -1°", "delta_e_kcal_per_mol": 3.30}